## Tautomers (computed, isolated molecules, 298.15 K, ±2 kJ/mol)

tautomer A,tautomer B,ΔH (A to B) (kJ/mol),ΔG (A to B) (kJ/mol),B at equilibrium (%)
COC(=O)C1=NC(C=O)C=C1,COC(=O)c1ccc(C=O)[nH]1,-118,-115,>99
COC(=O)C1C=CC(C=O)=N1,COC(=O)c1ccc(C=O)[nH]1,-112,-110,>99
COC(O)=C1C=CC(C=O)=N1,COC(=O)c1ccc(C=O)[nH]1,-114,-115,>99
COC(=O)C1=NC(=CO)C=C1,COC(=O)c1ccc(C=O)[nH]1,-80,-80,>99
OC1=CC(c2ccccc2)CCN1C(F)(F)F,O=C1CC(c2ccccc2)CCN1C(F)(F)F,-79,-81,>99
CCC(C=C(N)O)CCC(=N)O,CCC(CCC(N)=O)CC(N)=O,-149,-147,>99
CCC(CCC(N)=O)CC(=N)O,CCC(CCC(N)=O)CC(N)=O,-62,-58,>99
CCC(CCC(=N)O)CC(=N)O,CCC(CCC(N)=O)CC(N)=O,-112,-109,>99
CCC(CC=C(N)O)CC(N)=O,CCC(CCC(N)=O)CC(N)=O,-84,-83,>99